# Calculated enthalpies of homolysis of COCNc1cccc(Br)c1 (gas phase, 298.15 K, ±0.5 kcal/mol)

bond	radicals formed	enthalpy of homolysis (kcal/mol)
C-O	methyl radical ([CH3]) + [O]CNc1cccc(Br)c1	84.8
C-O	methoxy radical (C[O]) + [CH2]Nc1cccc(Br)c1	81.0
C-N	[CH2]OC + [NH]c1cccc(Br)c1	75.0
C-N	COC[NH] + Brc1c[c]ccc1	102.1
C-Br	COCNc1c[c]ccc1 + bromine atom ([Br])	82.3
C-H	[CH2]OCNc1cccc(Br)c1 + hydrogen atom ([H])	96.9
C-H	CO[CH]Nc1cccc(Br)c1 + hydrogen atom ([H])	93.5
N-H	COC[N]c1cccc(Br)c1 + hydrogen atom ([H])	91.0
C-H	COCNc1[c]ccc(Br)c1 + hydrogen atom ([H])	113.7
C-H	COCNc1c[c]cc(Br)c1 + hydrogen atom ([H])	112.5
C-H	COCNc1cc[c]c(Br)c1 + hydrogen atom ([H])	115.0
C-H	COCNc1[c]c(Br)ccc1 + hydrogen atom ([H])	114.3